**Enthalpies of isomers of C13H16 (calculated, gas phase, 298.15 K, machine-learned potential, ±1 kJ/mol)**

isomer	relative enthalpy (kJ/mol)
C/C=C(/Cc1ccccc1)C1CC1	1
C/C=C(\Cc1ccccc1)C1CC1	0